Calculated reaction enthalpies from bond strengths (gas phase, 298.15 K, bond dissociation enthalpies in kcal/mol, ±0.5 kcal/mol)

C#CCC(C=C)OC=N + hydrogen ([H][H]) -> C#CCC(O)C=C + C=N: ΔH -0.4 kcal/mol
  broken: O-C in C#CCC(C=C)OC=N 99.2, H-H in hydrogen ([H][H]) 104.1
  formed: O-H in C#CCC(O)C=C 107.8, C-H in C=N 95.9